Relaxed molecules, computed positions (Å). Atoms in no particular order

atom x y z
C1 1.961 -0.726 1.579
H2 -0.379 0.797 0.923
H3 -0.224 -2.230 -0.916
C4 -0.543 -1.425 -0.253
F5 -1.350 1.291 -2.746
C6 -1.783 1.963 -1.680
F7 -1.101 3.114 -1.648
H8 0.371 1.678 -0.448
C9 2.584 0.256 1.890
C10 1.204 -1.936 1.243
H11 1.291 -2.648 2.061
O12 -0.183 -1.687 1.069
O13 0.074 -0.270 -0.773
O14 -1.664 1.272 -0.535
H15 1.622 -2.393 0.343
H16 -1.627 -1.325 -0.252
F17 -3.061 2.247 -1.857
H18 3.137 1.122 2.158
C19 -0.332 0.903 -0.157

Bonds of each atom but hydrogen, with their lengths:
C1: C9 1.204, C10 1.466
C4: H3 1.091, O12 1.395, O13 1.409, H16 1.089
F5: C6 1.332
C6: F5 1.332, F7 1.338, O14 1.343, F17 1.321
F7: C6 1.338
C9: C1 1.204, H18 1.062
C10: C1 1.466, H11 1.088, O12 1.420, H15 1.093
O12: C4 1.395, C10 1.420
O13: C4 1.409, C19 1.386
O14: C6 1.343, C19 1.433
F17: C6 1.321
C19: H2 1.086, H8 1.086, O13 1.386, O14 1.433

Triple bond: C1#C9

SMILES: C#CCOCOCOC(F)(F)F

Atoms in the order of the SMILES: C9, C1, C10, O12, C4, O13, C19, O14, C6, F17, F5, F7

atom x y z
C1 -0.036 1.307 1.268
H2 2.669 -1.508 0.493
H3 -0.314 -1.746 -1.596
C4 0.346 -1.894 -0.743
O5 -2.679 -0.222 1.339
H6 1.397 -1.520 1.719
O7 1.023 1.873 1.266
H8 1.217 -2.450 -1.087
N9 -0.298 0.163 0.481
H10 1.853 1.202 -0.852
C11 -2.376 1.257 -0.780
H12 2.295 -0.030 1.382
H13 -0.173 -2.501 -0.002
H14 -3.424 1.130 -1.038
H15 -1.770 1.351 -1.678
C16 1.866 -0.922 0.938
S17 -1.885 -0.237 0.083
H18 -2.249 2.117 -0.126
C19 1.477 0.264 -1.250
H20 0.748 0.474 -2.034
C21 0.847 -0.581 -0.147
O22 -1.053 1.715 2.027
H23 -1.778 1.048 2.035
H24 2.303 -0.287 -1.700

Bonds of each atom but hydrogen, with their lengths:
C1: O7 1.201, N9 1.413, O22 1.333
C4: H3 1.089, H8 1.089, H13 1.089, C21 1.526
O5: S17 1.486
O7: C1 1.201
N9: C1 1.413, S17 1.684, C21 1.503
C11: H14 1.087, H15 1.087, S17 1.794, H18 1.088
C16: H2 1.089, H6 1.090, H12 1.085, C21 1.527
S17: O5 1.486, N9 1.684, C11 1.794
C19: H10 1.086, H20 1.091, C21 1.526, H24 1.090
C21: C4 1.526, N9 1.503, C16 1.527, C19 1.526
O22: C1 1.333, H23 0.985

Double bonds: C1=O7, O5=S17

SMILES: C[S@](=O)N(C(=O)O)C(C)(C)C

Atoms in the order of the SMILES: C11, S17, O5, N9, C1, O7, O22, C21, C4, C16, C19

atom x y z
N1 0.102 -0.121 -1.778
H2 2.207 0.456 0.713
H3 -1.717 0.343 1.632
O4 -0.802 0.741 -2.431
H5 2.185 -0.859 1.890
H6 -2.899 0.337 -0.461
C7 0.726 -1.063 0.301
H8 1.373 -1.633 -0.366
C9 -0.182 -0.203 -0.532
H10 -0.503 0.715 -3.343
H11 0.926 0.371 1.922
H12 0.121 -1.775 0.866
C13 1.561 -0.224 1.265
Si14 -1.648 0.730 0.208
H15 -1.447 2.185 0.112

Bonds of each atom but hydrogen, with their lengths:
N1: O4 1.409, C9 1.281
O4: N1 1.409, H10 0.960
C7: H8 1.090, C9 1.503, H12 1.092, C13 1.527
C9: N1 1.281, C7 1.503, Si14 1.889
C13: H2 1.088, H5 1.088, C7 1.527, H11 1.090
Si14: H3 1.477, H6 1.472, C9 1.889, H15 1.472

Double bond: N1=C9

C9=N1 Z: Si14 and O4 on the same side

SMILES: CC/C([SiH3])=N/O

Atoms in the order of the SMILES: C13, C7, C9, Si14, N1, O4

atom x y z
N1 -3.202 0.240 2.281
C2 0.624 -0.044 -1.739
C3 2.556 0.728 0.109
C4 -0.681 -1.259 0.030
C5 2.661 1.076 -1.228
H6 -3.205 -0.479 0.278
O7 -2.580 0.438 3.302
H8 -0.130 -0.336 -2.458
H9 1.353 -0.298 1.554
H10 -0.337 -2.250 0.333
C11 1.463 -0.026 0.514
O12 -4.388 0.490 2.089
N13 -1.310 -0.671 1.206
C14 1.715 0.707 -2.164
H15 3.316 1.046 0.805
H16 -1.382 -1.383 -0.802
F17 3.716 1.804 -1.624
H18 1.833 1.007 -3.194
C19 -2.517 -0.369 1.112
C20 0.492 -0.420 -0.407

Bonds of each atom but hydrogen, with their lengths:
N1: O7 1.212, O12 1.227, C19 1.485
C2: H8 1.082, C14 1.391, C20 1.390
C3: C5 1.386, C11 1.388, H15 1.078
C4: H10 1.092, N13 1.458, H16 1.095, C20 1.507
C5: C3 1.386, C14 1.381, F17 1.342
O7: N1 1.212
C11: C3 1.388, H9 1.081, C20 1.395
O12: N1 1.227
N13: C4 1.458, C19 1.248
C14: C2 1.391, C5 1.381, H18 1.079
F17: C5 1.342
C19: N1 1.485, H6 1.087, N13 1.248
C20: C2 1.390, C4 1.507, C11 1.395

Double bonds: N1=O12, N13=C19
Aromatic bonds: C2:C14, C2:C20, C3:C5, C3:C11, C5:C14, C11:C20

C19=N13 E: N1 and C4 on opposite sides

SMILES: O=[N+]([O-])/C=N/Cc1ccc(F)cc1

Atoms in the order of the SMILES: O12, N1, O7, C19, N13, C4, C20, C11, C3, C5, F17, C14, C2

atom x y z
O1 1.504 1.331 -0.909
H2 0.894 -1.560 -0.685
O3 0.809 0.274 -2.749
C4 0.906 0.414 -1.418
O5 1.049 0.011 1.474
C6 -0.123 -0.356 0.766
H7 -1.043 -1.286 2.294
H8 -2.590 2.459 0.830
C9 0.216 -0.703 -0.687
H10 0.020 -2.218 1.485
C11 -1.897 1.655 0.811
N12 -0.707 -1.523 1.370
H13 1.302 1.008 -3.140
C14 -1.112 0.742 0.802
H15 1.454 0.740 0.984
H16 -0.684 -0.989 -1.225

Bonds of each atom but hydrogen, with their lengths:
O1: C4 1.207
O3: C4 1.342, H13 0.967
C4: O1 1.207, O3 1.342, C9 1.503
O5: C6 1.418, H15 0.967
C6: O5 1.418, C9 1.532, N12 1.438, C14 1.478
C9: H2 1.093, C4 1.503, C6 1.532, H16 1.087
C11: H8 1.062, C14 1.204
N12: C6 1.438, H7 1.011, H10 1.012
C14: C6 1.478, C11 1.204

Double bond: O1=C4
Triple bond: C11#C14

SMILES: C#C[C@](N)(O)CC(=O)O

Atoms in the order of the SMILES: C11, C14, C6, N12, O5, C9, C4, O1, O3

atom x y z
C1 -2.244 1.495 2.289
C2 -0.184 -0.956 -0.932
H3 -3.193 -0.347 0.748
C4 2.479 1.664 0.938
H5 1.458 -1.030 -2.954
C6 1.057 1.389 1.102
C7 -2.141 -0.195 0.537
H8 -2.231 -1.663 -0.930
H9 0.102 0.025 -1.328
H10 -1.801 2.255 2.915
O11 -0.118 -1.928 -1.957
H12 3.018 1.470 1.864
C13 -1.512 0.834 1.371
H14 0.526 -1.203 -0.135
C15 -0.119 1.136 1.220
H16 1.156 -2.750 -3.289
H17 1.916 -2.263 -1.758
C18 1.172 -1.990 -2.513
H19 2.643 2.703 0.663
C20 -1.594 -0.948 -0.426
H21 2.903 1.033 0.158
H22 -3.294 1.271 2.415

Bonds of each atom but hydrogen, with their lengths:
C1: H10 1.080, C13 1.347, H22 1.081
C2: H9 1.096, O11 1.414, H14 1.096, C20 1.498
C4: C6 1.458, H12 1.089, H19 1.087, H21 1.089
C6: C4 1.458, C15 1.209
C7: H3 1.084, C13 1.466, C20 1.339
O11: C2 1.414, C18 1.406
C13: C1 1.347, C7 1.466, C15 1.433
C15: C6 1.209, C13 1.433
C18: H5 1.094, O11 1.406, H16 1.086, H17 1.095
C20: C2 1.498, C7 1.339, H8 1.082

Double bonds: C1=C13, C7=C20
Triple bond: C6#C15

C7=C20 Z: C13 and C2 on the same side

SMILES: C=C(C#CC)/C=C\COC

Atoms in the order of the SMILES: C1, C13, C15, C6, C4, C7, C20, C2, O11, C18